Conformers, computed (gas phase, atoms numbered as in the SMILES, hydrogens last, machine-learned potential, ±0.004 eV):

COC/C=C\OCBr

conformer: shape | ΔE (eV)
1: C1-O2-C3-C4 -72°; O2-C3-C4-C5 115°; C4-C5-O6-C7 -159°; C5-O6-C7-Br8 73° | 0.000
2: C1-O2-C3-C4 72°; O2-C3-C4-C5 -120°; C4-C5-O6-C7 155°; C5-O6-C7-Br8 -74° | 0.000
3: C1-O2-C3-C4 71°; O2-C3-C4-C5 -112°; C4-C5-O6-C7 -167°; C5-O6-C7-Br8 74° | 0.020
4: C1-O2-C3-C4 179°; O2-C3-C4-C5 141°; C4-C5-O6-C7 -165°; C5-O6-C7-Br8 74° | 0.034
5: C1-O2-C3-C4 178°; O2-C3-C4-C5 136°; C4-C5-O6-C7 -171°; C5-O6-C7-Br8 -74° | 0.035

CN(C)C/C=C/CCc1ccccc1

1: C1-N2-C4-C5 -64°; N2-C4-C5-C6 126°; C5-C6-C7-C8 118°; C6-C7-C8-C9 -58°; C7-C8-C9-C10 -64° | 0.000
2: C1-N2-C4-C5 169°; N2-C4-C5-C6 122°; C5-C6-C7-C8 114°; C6-C7-C8-C9 61°; C7-C8-C9-C10 77° | 0.038
3: C1-N2-C4-C5 171°; N2-C4-C5-C6 124°; C5-C6-C7-C8 115°; C6-C7-C8-C9 59°; C7-C8-C9-C10 -103° | 0.040
4: C1-N2-C4-C5 171°; N2-C4-C5-C6 124°; C5-C6-C7-C8 -114°; C6-C7-C8-C9 65°; C7-C8-C9-C10 80° | 0.048
5: C1-N2-C4-C5 169°; N2-C4-C5-C6 124°; C5-C6-C7-C8 116°; C6-C7-C8-C9 180°; C7-C8-C9-C10 88° | 0.049

CN(C)C/C=C\CCc1ccccc1

1: C1-N2-C4-C5 170°; N2-C4-C5-C6 132°; C5-C6-C7-C8 -124°; C6-C7-C8-C9 66°; C7-C8-C9-C10 -96° | 0.000
2: C1-N2-C4-C5 68°; N2-C4-C5-C6 -124°; C5-C6-C7-C8 108°; C6-C7-C8-C9 179°; C7-C8-C9-C10 89° | 0.055
3: C1-N2-C4-C5 70°; N2-C4-C5-C6 -120°; C5-C6-C7-C8 -106°; C6-C7-C8-C9 -178°; C7-C8-C9-C10 88° | 0.063
4: C1-N2-C4-C5 172°; N2-C4-C5-C6 126°; C5-C6-C7-C8 -105°; C6-C7-C8-C9 -61°; C7-C8-C9-C10 99° | 0.063
5: C1-N2-C4-C5 170°; N2-C4-C5-C6 119°; C5-C6-C7-C8 107°; C6-C7-C8-C9 61°; C7-C8-C9-C10 78° | 0.071

CN1CC[C@@H](C(N)=O)CC1=O

1: C4-C5-C6-N7 125°; C5-C6-N7-H20 -4° | 0.000
2: C4-C5-C6-N7 -129°; C5-C6-N7-H20 -7° | 0.030

CC(=O)O[C@@H]1CCC=C1[SiH3]

1: C1-C2-O4-C5 -179°; C2-O4-C5-C6 -77° | 0.000
2: C1-C2-O4-C5 176°; C2-O4-C5-C6 56° | 0.073
3: C1-C2-O4-C5 -5°; C2-O4-C5-C6 -86° | 0.330

CC(=O)[C@@H](CCl)CC=O

1: C1-C2-C4-C5 102°; C2-C4-C5-Cl6 -174°; C2-C4-C7-C8 64°; C4-C7-C8-O9 -2° | 0.000
2: C1-C2-C4-C5 110°; C2-C4-C5-Cl6 -65°; C2-C4-C7-C8 65°; C4-C7-C8-O9 -1° | 0.006
3: C1-C2-C4-C5 44°; C2-C4-C5-Cl6 60°; C2-C4-C7-C8 162°; C4-C7-C8-O9 -3° | 0.021
4: C1-C2-C4-C5 13°; C2-C4-C5-Cl6 -173°; C2-C4-C7-C8 -61°; C4-C7-C8-O9 4° | 0.065
5: C1-C2-C4-C5 117°; C2-C4-C5-Cl6 -64°; C2-C4-C7-C8 170°; C4-C7-C8-O9 -2° | 0.075